# Calculated reaction enthalpies from bond strengths (isolated molecules, 298.15 K, bond dissociation enthalpies in kJ/mol, from a machine-learned potential, ±1.8 kJ/mol)

CCOCS + CCl -> CCOC + SCCl
Broken: O-C in CCOCS 336.7, C-Cl in CCl 349.7
Formed: O-C in CCOC 350.4, C-Cl in SCCl 318.0
ΔH = 686.4 - 668.4 = 18.0 kJ/mol